Deprotonation enthalpies, computed (isolated molecules, 298.15 K, machine-learned potential, ±0.6 kcal/mol)

NCC(O)Cc1ccc(C(F)(F)F)cc1

| ion formed | atom | deprotonation enthalpy (kcal/mol) |
| --- | --- | --- |
| NCC([O-])Cc1ccc(C(F)(F)F)cc1 | O | 359.2 |

CNc1ccc(C(C)(COc2ccon2)CC(N)=O)o1

| ion formed | atom | deprotonation enthalpy (kcal/mol) |
| --- | --- | --- |
| C[N-]c1ccc(C(C)(COc2ccon2)CC(N)=O)o1 | N | 350.4 |
| CNc1ccc(C(C)(COc2ccon2)CC([NH-])=O)o1 | N | 356.7 |
| CNc1ccc(C(C)([CH-]C(N)=O)COc2ccon2)o1 | C | 366.7 |

N#Cc1nccc(C(N)=O)n1

| ion formed | atom | deprotonation enthalpy (kcal/mol) |
| --- | --- | --- |
| N#Cc1nccc(C([NH-])=O)n1 | N | 346.4 |

O=C1CC(CCl)C(=O)O1

| ion formed | atom | deprotonation enthalpy (kcal/mol) |
| --- | --- | --- |
| O=C1[CH-]C(CCl)C(=O)O1 | C | 343.6 |

CC(=O)Oc1cccc(C(F)(F)F)c1

| ion formed | atom | deprotonation enthalpy (kcal/mol) |
| --- | --- | --- |
| [CH2-]C(=O)Oc1cccc(C(F)(F)F)c1 | C | 356.0 |

CC(=O)Nc1cccc(C(=O)NCC#N)c1

| ion formed | atom | deprotonation enthalpy (kcal/mol) |
| --- | --- | --- |
| CC(=O)Nc1cccc(C(=O)[N-]CC#N)c1 | N | 335.3 |
| CC(=O)[N-]c1cccc(C(=O)NCC#N)c1 | N | 337.5 |
| CC(=O)Nc1cccc(C(=O)N[CH-]C#N)c1 | C | 356.8 |
| [CH2-]C(=O)Nc1cccc(C(=O)NCC#N)c1 | C | 357.1 |